**Conformers, calculated (gas phase, atoms numbered as in the SMILES, hydrogens last, from a machine-learned potential, ±0.4 kJ/mol)**

COC(=O)[C@H]1C=C[C@@H](CCl)C=C1

conformer	shape	relative energy (kJ/mol)
1	C1-O2-C3-O4 2°; O2-C3-C5-C6 66°; C7-C8-C9-Cl10 -64°	0.00
2	C1-O2-C3-O4 2°; O2-C3-C5-C6 71°; C7-C8-C9-Cl10 -171°	0.94
3	C1-O2-C3-O4 1°; O2-C3-C5-C6 40°; C7-C8-C9-Cl10 63°	4.20
4	C1-O2-C3-O4 1°; O2-C3-C5-C6 4°; C7-C8-C9-Cl10 63°	5.04

COC(=O)[C@H]1C=C[C@H](CCl)C=C1

conformer	shape	relative energy (kJ/mol)
1	C1-O2-C3-O4 -2°; O2-C3-C5-C6 173°; C7-C8-C9-Cl10 171°	0.00
2	C1-O2-C3-O4 2°; O2-C3-C5-C6 62°; C7-C8-C9-Cl10 171°	0.67
3	C1-O2-C3-O4 -2°; O2-C3-C5-C6 172°; C7-C8-C9-Cl10 -64°	2.13
4	C1-O2-C3-O4 0°; O2-C3-C5-C6 16°; C7-C8-C9-Cl10 171°	2.37
5	C1-O2-C3-O4 0°; O2-C3-C5-C6 -62°; C7-C8-C9-Cl10 -63°	6.07

COC(=O)[C@H]1C=C[C@@H](NC(C)=O)C=C1

conformer	shape	relative energy (kJ/mol)
1	C1-O2-C3-O4 2°; O2-C3-C5-C6 77°; C7-C8-N9-C10 -89°; C8-N9-C10-C11 175°	0.00
2	C1-O2-C3-O4 1°; O2-C3-C5-C6 68°; C7-C8-N9-C10 -89°; C8-N9-C10-C11 175°	0.05
3	C1-O2-C3-O4 -2°; O2-C3-C5-C6 162°; C7-C8-N9-C10 -144°; C8-N9-C10-C11 -177°	0.21
4	C1-O2-C3-O4 1°; O2-C3-C5-C6 73°; C7-C8-N9-C10 -79°; C8-N9-C10-C11 172°	0.28
5	C1-O2-C3-O4 1°; O2-C3-C5-C6 -26°; C7-C8-N9-C10 -144°; C8-N9-C10-C11 -176°	3.41

COC(=O)[C@H]1C=C[C@H](OC(F)(F)F)C=C1

conformer	shape	relative energy (kJ/mol)
1	C1-O2-C3-O4 0°; O2-C3-C5-C6 55°; C7-C8-O9-C10 103°; C8-O9-C10-F11 -56°	0.00
2	C1-O2-C3-O4 1°; O2-C3-C5-C6 -2°; C7-C8-O9-C10 129°; C8-O9-C10-F11 59°	2.35
3	C1-O2-C3-O4 -1°; O2-C3-C5-C6 176°; C7-C8-O9-C10 -48°; C8-O9-C10-F11 -46°	7.62
4	C1-O2-C3-O4 0°; O2-C3-C5-C6 53°; C7-C8-O9-C10 -48°; C8-O9-C10-F11 76°	7.81

COC(=O)[C@H]1C=C[C@H](OC)C=C1

conformer	shape	relative energy (kJ/mol)
1	C1-O2-C3-O4 -1°; O2-C3-C5-C6 170°; C7-C8-O9-C10 -63°	0.00
2	C1-O2-C3-O4 1°; O2-C3-C5-C6 61°; C7-C8-O9-C10 160°	4.29
3	C1-O2-C3-O4 2°; O2-C3-C5-C6 65°; C7-C8-O9-C10 79°	4.52

COC(=O)[C@H]1C=C[C@@H](Oc2ccccc2)C=C1

conformer	shape	relative energy (kJ/mol)
1	C1-O2-C3-O4 -1°; O2-C3-C5-C6 -179°; C7-C8-O9-C10 -78°; C8-O9-C10-C11 179°	0.00
2	C1-O2-C3-O4 1°; O2-C3-C5-C6 52°; C7-C8-O9-C10 -76°; C8-O9-C10-C11 176°	0.08
3	C1-O2-C3-O4 -2°; O2-C3-C5-C6 177°; C7-C8-O9-C10 -161°; C8-O9-C10-C11 -178°	0.11
4	C1-O2-C3-O4 2°; O2-C3-C5-C6 71°; C7-C8-O9-C10 56°; C8-O9-C10-C11 19°	1.29
5	C1-O2-C3-O4 -1°; O2-C3-C5-C6 162°; C7-C8-O9-C10 69°; C8-O9-C10-C11 170°	1.37